Deprotonation enthalpies, computed (gas phase, 298.15 K, ±0.02 eV):

COc1nc(SC)c[nH]1

| ion formed | atom | deprotonation enthalpy (eV) |
| --- | --- | --- |
| COc1nc(SC)c[n-]1 | N | 14.842 |

CSCNC(=O)NCCO

| ion formed | atom | deprotonation enthalpy (eV) |
| --- | --- | --- |
| CSC[N-]C(=O)NCCO | N | 14.955 |
| CSCNC(=O)[N-]CCO | N | 14.977 |

N#Cc1ncncc1S(N)(=O)=O

| ion formed | atom | deprotonation enthalpy (eV) |
| --- | --- | --- |
| N#Cc1ncncc1S([NH-])(=O)=O | N | 14.153 |